Bond dissociation enthalpies (calculated, isolated molecules, 298.15 K, from a machine-learned potential, ±0.4 kcal/mol)

C#CC[SiH2]C:

| bond | radicals formed | bond dissociation enthalpy (kcal/mol) |
| --- | --- | --- |
| C-C | [C]#C + [CH2][SiH2]C | 124.4 |
| C-Si | C#C[CH2] + C[SiH2] | 78.8 |
| C-Si | C#CC[SiH2] + [CH3] | 91.3 |
| C-H | [C]#CC[SiH2]C + [H] | 131.4 |
| C-H | C#C[CH][SiH2]C + [H] | 88.3 |
| Si-H | C#CC[SiH]C + [H] | 93.6 |
| C-H | C#CC[SiH2][CH2] + [H] | 101.5 |

C#CC[SiH2]C#C:

| bond | radicals formed | bond dissociation enthalpy (kcal/mol) |
| --- | --- | --- |
| C-C | [C]#C + C#C[SiH2][CH2] | 124.2 |
| C-Si | C#C[CH2] + C#C[SiH2] | 77.1 |
| C-Si | C#CC[SiH2] + [C]#C | 129.5 |
| C-H | [C]#CC[SiH2]C#C + [H] | 132.1 |
| C-H | C#C[CH][SiH2]C#C + [H] | 89.0 |
| Si-H | C#CC[SiH]C#C + [H] | 92.5 |
| C-H | [C]#C[SiH2]CC#C + [H] | 131.6 |

C#CC[SiH2]CSC:

| bond | radicals formed | bond dissociation enthalpy (kcal/mol) |
| --- | --- | --- |
| C-C | [C]#C + [CH2][SiH2]CSC | 124.6 |
| C-Si | C#C[CH2] + CSC[SiH2] | 79.7 |
| C-Si | C#CC[SiH2] + [CH2]SC | 81.6 |
| C-S | C#CC[SiH2][CH2] + C[S] | 71.1 |
| C-S | C#CC[SiH2]C[S] + [CH3] | 71.3 |
| C-H | [C]#CC[SiH2]CSC + [H] | 131.3 |
| C-H | C#C[CH][SiH2]CSC + [H] | 89.1 |
| Si-H | C#CC[SiH]CSC + [H] | 93.5 |
| C-H | C#CC[SiH2][CH]SC + [H] | 88.5 |
| C-H | C#CC[SiH2]CS[CH2] + [H] | 93.9 |

C#CC[SiH2]OC:

| bond | radicals formed | bond dissociation enthalpy (kcal/mol) |
| --- | --- | --- |
| C-C | [C]#C + [CH2][SiH2]OC | 124.3 |
| C-Si | C#C[CH2] + CO[SiH2] | 80.1 |
| O-Si | C#CC[SiH2] + C[O] | 115.5 |
| C-O | C#CC[SiH2][O] + [CH3] | 94.2 |
| C-H | [C]#CC[SiH2]OC + [H] | 131.2 |
| C-H | C#C[CH][SiH2]OC + [H] | 88.4 |
| Si-H | C#CC[SiH]OC + [H] | 93.9 |
| C-H | C#CC[SiH2]O[CH2] + [H] | 96.7 |

C#C[SiH2]CO:

| bond | radicals formed | bond dissociation enthalpy (kcal/mol) |
| --- | --- | --- |
| C-Si | [C]#C + OC[SiH2] | 129.6 |
| C-Si | C#C[SiH2] + [CH2]O | 78.9 |
| C-O | C#C[SiH2][CH2] + [OH] | 87.1 |
| C-H | [C]#C[SiH2]CO + [H] | 131.6 |
| Si-H | C#C[SiH]CO + [H] | 91.5 |
| C-H | C#C[SiH2][CH]O + [H] | 88.8 |
| O-H | C#C[SiH2]C[O] + [H] | 97.8 |

C#C[SiH2]COc1ccccc1:

| bond | radicals formed | bond dissociation enthalpy (kcal/mol) |
| --- | --- | --- |
| C-Si | [C]#C + [SiH2]COc1ccccc1 | 129.5 |
| C-Si | C#C[SiH2] + [CH2]Oc1ccccc1 | 80.6 |
| C-O | C#C[SiH2][CH2] + [O]c1ccccc1 | 60.4 |
| C-O | C#C[SiH2]C[O] + [c]1ccccc1 | 94.8 |
| C-H | [C]#C[SiH2]COc1ccccc1 + [H] | 131.6 |
| Si-H | C#C[SiH]COc1ccccc1 + [H] | 92.3 |
| C-H | C#C[SiH2][CH]Oc1ccccc1 + [H] | 91.9 |
| C-H | C#C[SiH2]COc1[c]cccc1 + [H] | 112.6 |
| C-H | C#C[SiH2]COc1c[c]ccc1 + [H] | 112.4 |
| C-H | C#C[SiH2]COc1cc[c]cc1 + [H] | 113.7 |

C#C[SiH2]Cc1ccc(OC)cc1:

| bond | radicals formed | bond dissociation enthalpy (kcal/mol) |
| --- | --- | --- |
| C-Si | [C]#C + COc1ccc(C[SiH2])cc1 | 129.0 |
| C-Si | C#C[SiH2] + [CH2]c1ccc(OC)cc1 | 75.3 |
| C-C | C#C[SiH2][CH2] + COc1cc[c]cc1 | 102.4 |
| C-O | C#C[SiH2]Cc1cc[c]cc1 + C[O] | 101.6 |
| C-O | C#C[SiH2]Cc1ccc([O])cc1 + [CH3] | 62.8 |
| C-H | [C]#C[SiH2]Cc1ccc(OC)cc1 + [H] | 131.3 |
| Si-H | C#C[SiH]Cc1ccc(OC)cc1 + [H] | 91.5 |
| C-H | C#C[SiH2][CH]c1ccc(OC)cc1 + [H] | 87.4 |
| C-H | C#C[SiH2]Cc1[c]cc(OC)cc1 + [H] | 112.4 |
| C-H | C#C[SiH2]Cc1c[c]c(OC)cc1 + [H] | 112.4 |
| C-H | C#C[SiH2]Cc1ccc(O[CH2])cc1 + [H] | 97.4 |

C#C[SiH2]Cc1ccncc1:

| bond | radicals formed | bond dissociation enthalpy (kcal/mol) |
| --- | --- | --- |
| C-Si | [C]#C + [SiH2]Cc1ccncc1 | 129.1 |
| C-Si | C#C[SiH2] + [CH2]c1ccncc1 | 77.1 |
| C-C | C#C[SiH2][CH2] + [c]1ccncc1 | 102.0 |
| C-H | [C]#C[SiH2]Cc1ccncc1 + [H] | 131.6 |
| Si-H | C#C[SiH]Cc1ccncc1 + [H] | 91.7 |
| C-H | C#C[SiH2][CH]c1ccncc1 + [H] | 90.3 |
| C-H | C#C[SiH2]Cc1[c]cncc1 + [H] | 113.1 |
| C-H | C#C[SiH2]Cc1c[c]ncc1 + [H] | 107.2 |